Bond strengths of CCN=CCNC(C)=O (calculated, isolated molecules, 298.15 K, machine-learned potential, ±0.02 eV):

bond: radicals formed, bond dissociation enthalpy (eV)
C-C: [CH3] + [CH2]N=CCNC(C)=O, 3.445
C-N: [CH2]C + CC(=O)NCC=[N], 3.380
C-C: [CH]=NCC + [CH2]NC(C)=O, 3.710
C-N: [CH2]C=NCC + CC([NH])=O, 3.753
C-N: CCN=CC[NH] + C[C]=O, 4.248
C-C: CCN=CCN[C]=O + [CH3], 3.847
C-H: [CH2]CN=CCNC(C)=O + [H], 4.436
C-H: C[CH]N=CCNC(C)=O + [H], 3.753
C-H: CCN=[C]CNC(C)=O + [H], 4.288
C-H: CCN=C[CH]NC(C)=O + [H], 3.456
N-H: CCN=CC[N]C(C)=O + [H], 4.820
C-H: [CH2]C(=O)NCC=NCC + [H], 4.268